## Geometry, calculated (gas phase, Å, at the energy minimum)

21
C7H11ClO2
H 0.123 1.262 1.988
H -0.906 -0.887 2.756
C -1.554 0.243 0.963
C -0.624 -0.497 0.043
H 1.073 0.230 -2.896
O 2.505 0.191 -0.236
H 0.184 1.312 -0.783
C 2.226 -0.391 -1.252
H -2.497 0.538 0.526
C 0.907 -0.325 -1.972
H -1.090 -1.411 -0.335
Cl -1.564 0.696 -2.209
H -1.481 2.105 2.182
H 0.268 -0.786 0.604
C -0.955 1.189 1.965
H 3.928 -1.139 -1.405
C -0.164 0.345 -1.134
C -1.573 -0.106 2.421
H 0.606 -1.332 -2.264
H -2.516 -0.060 2.943
O 3.103 -1.177 -1.905
SMILES: O=C(O)C[C@@H](Cl)CC1CC1

18
C5H6ClF3O3
C -0.722 0.384 0.822
C 0.867 -1.324 -0.181
C -0.160 2.617 0.415
F -0.696 3.057 1.557
H -0.804 -1.704 1.121
O 0.283 1.358 0.508
O 0.899 -1.751 -2.496
H 0.330 -1.916 -3.259
C -0.032 -0.951 0.983
H 1.613 -0.551 -0.358
H -1.438 0.319 0.004
H -1.226 0.659 1.746
C 0.085 -1.561 -1.444
F 0.861 3.394 0.106
Cl 0.946 -0.953 2.481
F -1.099 2.760 -0.528
O -1.116 -1.598 -1.528
H 1.410 -2.240 0.049
SMILES: O=C(O)C[C@@H](Cl)COC(F)(F)F

16
C4H6ClNO4
H 1.382 -0.725 0.302
C -0.397 -1.682 -0.349
H -0.247 -3.218 -1.395
C 0.368 -0.877 0.663
C -0.519 1.401 -0.178
O 1.173 2.909 -0.704
H 0.438 -1.467 1.577
H -1.127 0.918 -0.937
O -1.509 -1.434 -0.742
C -0.315 0.442 0.983
O 1.333 0.881 -1.464
H -0.964 2.327 0.167
Cl 0.613 1.254 2.278
H -1.305 0.252 1.391
O 0.305 -2.748 -0.758
N 0.769 1.768 -0.834
SMILES: O=C(O)C[C@@H](Cl)C[N+](=O)[O-]

24
C10H11ClO2
C 1.085 -1.684 0.699
H 3.133 -2.317 0.722
C 2.454 -1.484 0.841
H -1.824 -0.005 1.157
O -1.007 2.679 -1.871
C 2.950 -0.219 1.137
O -2.444 1.922 -0.330
C -1.167 0.344 -1.643
H 0.016 1.468 1.294
H -1.470 0.231 -2.684
C -1.625 1.700 -1.184
C 0.701 0.641 1.155
H 2.445 1.828 1.543
H -1.617 -1.751 1.089
C 2.069 0.844 1.300
Cl -1.306 -2.327 -1.627
C 0.192 -0.622 0.846
H 4.014 -0.065 1.249
H 0.705 -2.670 0.469
H -0.078 0.319 -1.629
C -1.745 -0.784 -0.808
H -2.830 -0.750 -0.835
H -1.365 3.513 -1.541
C -1.288 -0.809 0.653
SMILES: O=C(O)C[C@@H](Cl)Cc1ccccc1

18
C7H7ClO2S
Cl 1.931 0.151 -2.345
H 1.166 -1.878 -0.324
H 2.715 -1.113 0.002
H -3.672 -0.192 -1.353
C 1.634 -0.982 0.079
H -0.509 2.342 0.201
H -3.113 2.075 -0.150
C -0.978 1.499 -0.282
S -1.306 -0.749 -1.453
O 1.223 0.206 2.133
C 1.301 -0.838 1.541
C -0.264 0.439 -0.769
C -2.379 1.349 -0.463
C -2.697 0.176 -1.084
C 1.211 0.257 -0.696
O 1.132 -2.033 2.134
H 0.961 -1.852 3.067
H 1.643 1.141 -0.237
SMILES: O=C(O)C[C@@H](Cl)c1cccs1